## Conformers (calculated, isolated molecules, atoms numbered as in the SMILES, hydrogens last, ±0.1 kcal/mol)

### CC(=O)c1cc(/C=N/[C@@H]2CC[C@@]2(C#N)CNc2cc(O)on2)[nH]n1

{"conformer": "1", "shape": "C1-C2-C4-C5 179°; C5-C6-C7-N8 -178°; C7-N8-C9-C10 -126°; C11-C12-C15-N16 -78°; C12-C15-N16-C17 79°", "delta_e_kcal_per_mol": 0.00}
{"conformer": "2", "shape": "C1-C2-C4-C5 -180°; C5-C6-C7-N8 -175°; C7-N8-C9-C10 -134°; C11-C12-C15-N16 170°; C12-C15-N16-C17 -163°", "delta_e_kcal_per_mol": 0.18}
{"conformer": "3", "shape": "C1-C2-C4-C5 178°; C5-C6-C7-N8 179°; C7-N8-C9-C10 -17°; C11-C12-C15-N16 -72°; C12-C15-N16-C17 168°", "delta_e_kcal_per_mol": 0.88}
{"conformer": "4", "shape": "C1-C2-C4-C5 180°; C5-C6-C7-N8 -178°; C7-N8-C9-C10 -136°; C11-C12-C15-N16 50°; C12-C15-N16-C17 102°", "delta_e_kcal_per_mol": 1.28}
{"conformer": "5", "shape": "C1-C2-C4-C5 179°; C5-C6-C7-N8 179°; C7-N8-C9-C10 -20°; C11-C12-C15-N16 172°; C12-C15-N16-C17 -173°", "delta_e_kcal_per_mol": 1.33}

### CC(=O)c1cc(/C=N\[C@@H]2CC[C@@]2(C#N)CNc2cc(O)on2)[nH]n1

{"conformer": "1", "shape": "C1-C2-C4-C5 -167°; C5-C6-C7-N8 -118°; C7-N8-C9-C10 -118°; C11-C12-C15-N16 180°; C12-C15-N16-C17 -81°; hydrogen bond O20-H···O3 1.74 Å", "delta_e_kcal_per_mol": 0.00}
{"conformer": "2", "shape": "C1-C2-C4-C5 -176°; C5-C6-C7-N8 -24°; C7-N8-C9-C10 -161°; C11-C12-C15-N16 170°; C12-C15-N16-C17 105°", "delta_e_kcal_per_mol": 6.33}
{"conformer": "3", "shape": "C1-C2-C4-C5 -178°; C5-C6-C7-N8 108°; C7-N8-C9-C10 -162°; C11-C12-C15-N16 -74°; C12-C15-N16-C17 93°", "delta_e_kcal_per_mol": 7.61}
{"conformer": "4", "shape": "C1-C2-C4-C5 178°; C5-C6-C7-N8 73°; C7-N8-C9-C10 161°; C11-C12-C15-N16 60°; C12-C15-N16-C17 -115°", "delta_e_kcal_per_mol": 7.75}
{"conformer": "5", "shape": "C1-C2-C4-C5 178°; C5-C6-C7-N8 15°; C7-N8-C9-C10 -92°; C11-C12-C15-N16 -71°; C12-C15-N16-C17 167°", "delta_e_kcal_per_mol": 8.64}

### CC(=O)c1cc(/C=N\[C@@H]2CC[C@]2(C#N)CNc2cc(O)on2)[nH]n1

{"conformer": "1", "shape": "C1-C2-C4-C5 -175°; C5-C6-C7-N8 28°; C7-N8-C9-C10 -144°; C11-C12-C15-N16 174°; C12-C15-N16-C17 103°; hydrogen bond O20-H···N24 2.10 Å", "delta_e_kcal_per_mol": 0.00}
{"conformer": "2", "shape": "C1-C2-C4-C5 -178°; C5-C6-C7-N8 110°; C7-N8-C9-C10 -122°; C11-C12-C15-N16 -172°; C12-C15-N16-C17 100°; hydrogen bond N23-H···N22 1.98 Å", "delta_e_kcal_per_mol": 0.10}
{"conformer": "3", "shape": "C1-C2-C4-C5 -179°; C5-C6-C7-N8 141°; C7-N8-C9-C10 -149°; C11-C12-C15-N16 179°; C12-C15-N16-C17 162°", "delta_e_kcal_per_mol": 0.56}
{"conformer": "4", "shape": "C1-C2-C4-C5 179°; C5-C6-C7-N8 -172°; C7-N8-C9-C10 -84°; C11-C12-C15-N16 78°; C12-C15-N16-C17 -80°", "delta_e_kcal_per_mol": 2.86}
{"conformer": "5", "shape": "C1-C2-C4-C5 179°; C5-C6-C7-N8 -169°; C7-N8-C9-C10 -89°; C11-C12-C15-N16 65°; C12-C15-N16-C17 -78°", "delta_e_kcal_per_mol": 4.20}